A relaxed molecule: computed positions (Å); atoms in no particular order

H1: at (0.87, 1.48, 0.94)
N2: at (-1.46, 1.59, -0.56)
H3: at (0.65, -2.26, 0.30)
C4: at (1.11, 0.46, 0.63)
H5: at (-0.85, -0.35, 0.95)
H6: at (1.88, 0.48, -0.14)
O7: at (-0.70, 0.48, -0.95)
Cl8: at (1.79, -0.36, 2.06)
O9: at (-1.60, 1.80, 0.63)
C10: at (-0.12, -0.28, 0.15)
H11: at (-0.73, -2.11, -0.79)
O12: at (-1.89, 2.21, -1.49)
C13: at (0.18, -1.63, -0.45)
H14: at (0.86, -1.53, -1.30)

SMILES: C[C@@H](CCl)O[N+](=O)[O-]